**Computed reaction enthalpies from bond strengths (gas phase, 298.15 K, bond dissociation enthalpies in kJ/mol, ±3 kJ/mol)**

CC(C)(C)COC(=O)C(O)Cc1ccccc1 + N -> NCc1ccccc1 + CC(C)(C)COC(=O)CO: ΔH 59.5 kJ/mol
  broken: C-C in CC(C)(C)COC(=O)C(O)Cc1ccccc1 271.4, N-H in N 448.6
  formed: C-N in NCc1ccccc1 305.6, C-H in CC(C)(C)COC(=O)CO 354.9